**Bond strengths (calculated, isolated molecules, 298.15 K, some bonds left out, ±0.5 kcal/mol)**

COCCCO[N+](=O)[O-]:

bond	radicals formed	bond dissociation enthalpy (kcal/mol)
N-O	COCCC[O] + O=[N+][O-]	41.5
C-O	[CH2]CCOC + [O][N+](=O)[O-]	84.2
C-O	methyl radical ([CH3]) + [O]CCCO[N+](=O)[O-]	84.5
C-O	methoxy radical (C[O]) + [CH2]CCO[N+](=O)[O-]	86.9
C-C	[CH2]OC + [CH2]CO[N+](=O)[O-]	88.2
C-C	[CH2]COC + [CH2]O[N+](=O)[O-]	91.8
C-H	CO[CH]CCO[N+](=O)[O-] + hydrogen atom ([H])	95.7
C-H	[CH2]OCCCO[N+](=O)[O-] + hydrogen atom ([H])	96.6
C-H	COC[CH]CO[N+](=O)[O-] + hydrogen atom ([H])	100.9

NC(=O)CCO[N+](=O)[O-]:

bond	radicals formed	bond dissociation enthalpy (kcal/mol)
N-O	NC(=O)CC[O] + O=[N+][O-]	40.5
C-O	[CH2]CC(N)=O + [O][N+](=O)[O-]	82.9
C-C	[CH2]C(N)=O + [CH2]O[N+](=O)[O-]	86.7
C-C	N[C]=O + [CH2]CO[N+](=O)[O-]	87.7
C-H	NC(=O)[CH]CO[N+](=O)[O-] + hydrogen atom ([H])	96.3
C-N	amino radical ([NH2]) + O=[C]CCO[N+](=O)[O-]	99.9
N-H	[NH]C(=O)CCO[N+](=O)[O-] + hydrogen atom ([H])	112.7

O=CCCO[N+](=O)[O-]:

bond	radicals formed	bond dissociation enthalpy (kcal/mol)
N-O	[O]CCC=O + O=[N+][O-]	41.3
C-O	[CH2]CC=O + [O][N+](=O)[O-]	81.9
C-C	[CH2]C=O + [CH2]O[N+](=O)[O-]	82.5
C-C	formyl radical ([CH]=O) + [CH2]CO[N+](=O)[O-]	83.4
C-H	O=[C]CCO[N+](=O)[O-] + hydrogen atom ([H])	90.1
C-H	O=C[CH]CO[N+](=O)[O-] + hydrogen atom ([H])	93.0